## Tautomers, calculated (gas phase, 298.15 K, ±0.013 to 0.03 eV)

tautomer A: tautomer B | ΔH (A to B) (eV) | ΔG (A to B) (eV)
C=C(O)C(O)=Cc1ccco1: CC(=O)C(=O)Cc1ccco1 | -0.428 | -0.486
C=C(O)C(=O)Cc1ccco1: CC(=O)C(=O)Cc1ccco1 | -0.204 | -0.254
CC(=O)C(O)=Cc1ccco1: CC(=O)C(=O)Cc1ccco1 | 0.187 | 0.145
O=[N+]([O-])c1ccc(C2C3C(=C(O)O)C32)cc1: O=C(O)C1C2C(c3ccc([N+](=O)[O-])cc3)C12 | -1.672 | -1.636
C=C(S)OCN: CC(=S)OCN | -0.697 | -0.684
C=C(O)NC(O)=CC(=O)CS: CC(=O)NC(O)=CC(=O)CS | -1.022 | -1.035
CC(O)=NC(O)=CC(O)=CS: CC(=O)NC(O)=CC(=O)CS | -1.051 | -1.062
CC(O)=NC(=O)C=C(O)CS: CC(=O)NC(O)=CC(=O)CS | -0.177 | -0.190
C=C(O)N=C(O)CC(O)C=S: CC(=O)NC(O)=CC(=O)CS | -1.827 | -1.842